Heart of single atoms of S and Zn, Zn10S10, calculated:

Start (Å):
S -0.00 2.35 -0.12
Zn 1.03 4.54 0.00
S 3.08 5.70 -0.01
Zn 5.43 5.53 0.05
S 7.16 4.03 0.03
Zn 7.92 1.85 0.09
S 7.01 -0.30 -0.03
Zn 5.56 -2.22 0.01
S 3.87 -3.88 -0.06
Zn 2.13 -5.56 0.03
S 0.41 -7.35 0.12
Zn -2.07 -5.43 0.15
S -3.97 -3.76 0.00
Zn -5.72 -2.25 0.07
S -7.10 -0.45 -0.01
Zn -7.88 1.93 -0.06
S -7.20 4.05 -0.01
Zn -5.37 5.53 0.07
S -3.11 5.86 0.03
Zn -1.10 4.45 -0.11

Relaxed: Zn10S10
Energy released: 431 kcal/mol, ±2%

* * *

House of single atoms of H and N, H8N8:

Start (Å):
N (-1.92, 0.01, 0.06); H (-1.05, -0.09, -0.00); N (-0.22, -0.06, 0.05); H (0.79, 0.11, 0.02); N (1.74, 0.00, 0.04); H (1.90, 0.61, 0.03); N (1.93, 1.64, -0.05); H (1.98, 2.49, -0.11); N (1.32, 3.19, 0.02); H (0.72, 3.77, 0.14); N (0.07, 4.46, 0.11); H (-0.54, 4.10, -0.12); N (-1.31, 3.39, -0.04); H (-1.79, 2.80, -0.04); N (-2.00, 1.80, -0.08); H (-1.95, 0.83, 0.06)

Relaxed: 3 H2N, 2 N2, N and 2 H
Energy released: 1437 kcal/mol, ±2%

Relaxed positions (Å):
N (-5.56, -2.32, 0.47); H (-5.25, -3.02, -0.22); N (-0.63, -2.25, 0.68); H (3.87, -2.33, 0.37); N (4.87, -2.51, 0.30); H (5.29, -1.58, 0.37); N (5.29, 3.13, -0.15); H (8.75, 5.17, -1.40); N (4.59, 3.98, -0.17); H (0.87, 6.90, 0.22); N (0.10, 7.55, 0.09); H (-0.36, 7.19, -0.75); N (-3.92, 3.50, -0.04); H (-8.45, 3.43, 0.05); N (-4.96, 3.83, -0.14); H (-4.83, -1.60, 0.41)

* * *

House of single atoms of O, O16:

Start (Å):
O (-2.43, -0.02, -0.04); O (-1.30, 0.11, 0.02); O (-0.12, -0.04, 0.04); O (1.08, 0.04, 0.08); O (2.24, 0.07, -0.01); O (2.53, 0.98, 0.04); O (2.53, 2.01, -0.02); O (2.43, 3.17, -0.07); O (1.89, 4.02, 0.10); O (0.97, 4.89, -0.02); O (0.13, 5.81, 0.09); O (-0.76, 5.18, 0.12); O (-1.65, 4.41, 0.00); O (-2.38, 3.53, -0.05); O (-2.55, 2.38, 0.01); O (-2.50, 1.15, 0.11)

Relaxed: 2 O3 and 5 O2
Energy released: 2063 kcal/mol, ±2%

Heated to 2200 K, 1.5 ps at each temperature: O3, 6 O2 and O

* * *

Stick-man of single atoms of O and Si, Si12O7:

Start (Å):
Si (1.78, -0.08, -0.07); O (0.87, 1.52, 0.10); O (-0.75, 1.49, 0.05); Si (-1.75, -0.05, 0.05); O (-0.67, -1.56, 0.04); Si (0.83, -1.50, 0.06); O (-0.03, -3.49, 0.00); O (-0.03, -5.18, -0.09); Si (0.09, -6.92, -0.04); Si (-4.02, -3.12, 0.00); Si (-2.39, -3.25, 0.00); Si (2.37, -3.03, -0.13); O (4.10, -2.81, -0.00); Si (-2.84, -11.63, 0.07); Si (-2.10, -10.29, -0.07); Si (-1.17, -8.98, 0.01); O (1.24, -9.00, -0.03); Si (2.07, -10.33, 0.00); Si (2.83, -11.54, 0.04)

Relaxed: Si12O7
Energy released: 6086 kJ/mol, ±2%

Relaxed positions (Å):
Si -0.25 -1.02 1.53
O -0.46 -2.62 1.18
O -1.51 -0.31 0.71
Si -2.77 -0.99 -0.08
O -3.46 -2.15 0.90
Si -0.56 -4.17 0.63
O -2.15 -4.42 0.25
O 0.54 -5.96 -1.88
Si 3.59 -5.24 -0.64
Si -2.93 -1.93 -2.18
Si -3.19 -3.29 -0.30
Si 0.72 -4.39 -1.40
O 2.32 -4.25 -1.02
Si 0.71 -10.30 1.74
Si 0.55 -8.28 0.71
Si 1.29 -7.41 -1.64
O 2.82 -6.86 -0.97
Si 2.50 -6.95 0.87
Si 2.65 -9.17 1.58

Heated to 2200 K, 1.5 ps at each temperature: Si7O3 and Si5O4

* * *

Tree of single atoms of O and Si, Si6O6:

Start (Å):
O 0.06 0.02 0.07
Si -0.04 1.76 0.07
O 0.03 3.56 0.01
Si -0.09 5.26 -0.01
O -0.07 7.04 -0.01
Si 0.09 8.77 -0.05
O -3.83 3.67 0.04
Si -1.85 3.09 -0.07
O 1.87 3.01 -0.01
Si 3.72 3.80 -0.05
O -2.41 6.96 0.00
Si 2.48 6.98 -0.01

Relaxed: Si6O6
Energy released: 2369 kJ/mol, ±2%

* * *

Wheel of single atoms of S, S27:

Start (Å):
S (5.33, -0.03, -0.03); S (4.79, 1.81, -0.01); S (3.95, 3.31, 0.01); S (2.76, 4.51, 0.03); S (0.83, 5.04, -0.11); S (-0.86, 5.12, -0.00); S (-2.70, 4.64, 0.08); S (-3.83, 3.27, -0.06); S (-4.81, 1.81, -0.03); S (-5.37, -0.10, 0.00); S (-4.81, -1.64, 0.06); S (-3.93, -3.42, 0.07); S (-2.69, -4.73, -0.05); S (-0.87, -5.11, 0.04); S (0.81, -4.96, -0.07); S (2.67, -4.66, -0.07); S (3.92, -3.23, -0.08); S (4.80, -1.69, -0.00); S (-3.52, -0.01, -0.03); S (-1.67, -0.03, -0.07); S (0.04, -0.00, 0.00); S (1.71, -0.04, 0.04); S (3.55, 0.00, -0.03); S (-0.02, -3.51, -0.03); S (-0.03, -1.81, 0.00); S (0.08, 1.86, 0.03); S (0.02, 3.56, -0.07)

Relaxed: S7, S4, 2 S3 and 5 S2
Energy released: 1659 kcal/mol, ±2%

Heated to 2200 K, 1.5 ps at each temperature: 2 S4, 3 S3 and 5 S2